Enthalpies of isomers, computed (isolated molecules, 298.15 K)

C5H9Cl (±0.007 eV)

isomer: enthalpy above the lowest of these (eV)
CC/C=C\CCl: 0.066
CC/C=C/CCl: 0.000

C17H20N4 (±0.013 eV)

c1ccc2c(c1)C[C@H]1CNC[C@@H](CCc3ccnnn3)[C@H]21: 0.156
c1ccc2c(c1)C[C@H]1CNC[C@H](CCc3ccnnn3)[C@H]21: 0.102
c1ccc2c(c1)C[C@H]1CNC[C@@H](CCc3ccnnn3)[C@@H]21: 0.094
c1ccc2c(c1)C[C@H]1CNC[C@H](CCc3ccnnn3)[C@@H]21: 0.000

C5H5F3N2S (±0.02 eV)

CSc1cc(C(F)(F)F)[nH]n1: 0.519
NCc1nc(C(F)(F)F)cs1: 0.000

C5H9NO3S (±0.009 eV)

CO[C@H]1CS[C@H](C(=O)O)N1: 0.048
CO[C@H]1CS[C@@H](C(=O)O)N1: 0.000

C12H14F3N3O (±0.04 eV)

C=C(/N=N/C1CCCC1)c1ccc(OC(F)(F)F)[nH]1: 1.154
CNc1cc([C@H](C)n2ccc(OC(F)(F)F)c2)c[nH]1: 0.000

C6H12BrNOSi (±0.009 eV)

C[Si](C)(C)/C=N\C(=O)CBr: 0.006
C[Si](C)(C)/C=N/C(=O)CBr: 0.000

C9H16O (±0.009 eV)

OC[C@H]1CC[C@H]1C1CCC1: 0.065
OC[C@H]1CC[C@@H]1C1CCC1: 0.000

C7H7FO (±0.008 eV)

CC#C[C@H](C=O)/C=C/F: 0.003
CC#C[C@H](C=O)/C=C\F: 0.000